## Conformers, calculated (isolated molecules, atoms numbered as in the SMILES, hydrogens last, machine-learned potential, ±0.1 kcal/mol)

### CC(C)[C@@H](Cl)CC[Si](C)(C)C

{"conformer": "1", "shape": "C1-C2-C4-Cl5 -64°; C2-C4-C6-C7 169°; C4-C6-C7-Si8 -178°; C6-C7-Si8-C9 60°", "delta_e_kcal_per_mol": 0.00}
{"conformer": "2", "shape": "C1-C2-C4-Cl5 62°; C2-C4-C6-C7 -55°; C4-C6-C7-Si8 -179°; C6-C7-Si8-C9 -61°", "delta_e_kcal_per_mol": 0.30}
{"conformer": "3", "shape": "C1-C2-C4-Cl5 -65°; C2-C4-C6-C7 57°; C4-C6-C7-Si8 61°; C6-C7-Si8-C9 -80°", "delta_e_kcal_per_mol": 0.71}
{"conformer": "4", "shape": "C1-C2-C4-Cl5 61°; C2-C4-C6-C7 177°; C4-C6-C7-Si8 -176°; C6-C7-Si8-C9 -179°", "delta_e_kcal_per_mol": 0.74}
{"conformer": "5", "shape": "C1-C2-C4-Cl5 62°; C2-C4-C6-C7 172°; C4-C6-C7-Si8 -60°; C6-C7-Si8-C9 83°", "delta_e_kcal_per_mol": 0.80}

### CC(=O)Nc1cc(Cl)nc2c1N[C@@H]([Si](C)(C)CN(C)C)[C@@H]2O

{"conformer": "1", "shape": "C1-C2-N4-C5 180°; C2-N4-C5-C6 139°; N12-C13-Si14-C15 -58°; C13-Si14-C17-N18 -51°; Si14-C17-N18-C19 -74°; hydrogen bond N12-H···O3 1.99 Å; hydrogen bond O22-H···N18 1.93 Å", "delta_e_kcal_per_mol": 0.00}
{"conformer": "2", "shape": "C1-C2-N4-C5 -180°; C2-N4-C5-C6 12°; N12-C13-Si14-C15 -163°; C13-Si14-C17-N18 55°; Si14-C17-N18-C19 -163°; hydrogen bond N12-H···N18 2.01 Å", "delta_e_kcal_per_mol": 0.02}
{"conformer": "3", "shape": "C1-C2-N4-C5 175°; C2-N4-C5-C6 -2°; N12-C13-Si14-C15 -64°; C13-Si14-C17-N18 -64°; Si14-C17-N18-C19 -79°", "delta_e_kcal_per_mol": 0.70}
{"conformer": "4", "shape": "C1-C2-N4-C5 -178°; C2-N4-C5-C6 4°; N12-C13-Si14-C15 -61°; C13-Si14-C17-N18 -52°; Si14-C17-N18-C19 166°; hydrogen bond O22-H···N18 1.89 Å", "delta_e_kcal_per_mol": 1.32}
{"conformer": "5", "shape": "C1-C2-N4-C5 180°; C2-N4-C5-C6 -143°; N12-C13-Si14-C15 61°; C13-Si14-C17-N18 -179°; Si14-C17-N18-C19 -82°; hydrogen bond N12-H···O3 1.95 Å", "delta_e_kcal_per_mol": 1.82}

### CP(C)C[C@@H](O)[C@@H](O)C(=O)O

{"conformer": "1", "shape": "C1-P2-C4-C5 159°; P2-C4-C5-O6 -56°; C4-C5-O6-H21 42°; C4-C5-C7-O8 51°; C5-C7-O8-H23 133°; hydrogen bond O8-H···O10 1.99 Å; hydrogen bond O11-H···O6 1.79 Å", "delta_e_kcal_per_mol": 0.00}
{"conformer": "2", "shape": "C1-P2-C4-C5 -78°; P2-C4-C5-O6 169°; C4-C5-O6-H21 165°; C4-C5-C7-O8 62°; C5-C7-O8-H23 -36°; hydrogen bond O6-H···O10 1.89 Å; hydrogen bond O11-H···O8 1.84 Å", "delta_e_kcal_per_mol": 1.64}
{"conformer": "3", "shape": "C1-P2-C4-C5 175°; P2-C4-C5-O6 59°; C4-C5-O6-H21 73°; C4-C5-C7-O8 -68°; C5-C7-O8-H23 115°; hydrogen bond O6-H···O8 2.25 Å; hydrogen bond O8-H···O10 2.08 Å", "delta_e_kcal_per_mol": 2.16}
{"conformer": "4", "shape": "C1-P2-C4-C5 -166°; P2-C4-C5-O6 -61°; C4-C5-O6-H21 95°; C4-C5-C7-O8 -79°; C5-C7-O8-H23 72°; hydrogen bond O6-H···O8 2.10 Å", "delta_e_kcal_per_mol": 2.88}
{"conformer": "5", "shape": "C1-P2-C4-C5 95°; P2-C4-C5-O6 173°; C4-C5-O6-H21 63°; C4-C5-C7-O8 -178°; C5-C7-O8-H23 36°; hydrogen bond O6-H···O10 2.10 Å; hydrogen bond O8-H···O6 2.16 Å", "delta_e_kcal_per_mol": 3.84}

### CP(C)C[C@@H](O)[C@H](O)C(=O)O

{"conformer": "1", "shape": "C1-P2-C4-C5 82°; P2-C4-C5-O6 60°; C4-C5-O6-H21 -43°; C4-C5-C7-O8 67°; C5-C7-O8-H23 -131°; hydrogen bond O8-H···O10 2.02 Å; hydrogen bond O11-H···O6 1.82 Å", "delta_e_kcal_per_mol": 0.00}
{"conformer": "2", "shape": "C1-P2-C4-C5 -180°; P2-C4-C5-O6 169°; C4-C5-O6-H21 68°; C4-C5-C7-O8 -63°; C5-C7-O8-H23 -128°; hydrogen bond O8-H···O10 2.04 Å", "delta_e_kcal_per_mol": 1.30}
{"conformer": "3", "shape": "C1-P2-C4-C5 175°; P2-C4-C5-O6 61°; C4-C5-O6-H21 68°; C4-C5-C7-O8 -63°; C5-C7-O8-H23 -127°; hydrogen bond O8-H···O10 2.03 Å", "delta_e_kcal_per_mol": 1.68}
{"conformer": "4", "shape": "C1-P2-C4-C5 74°; P2-C4-C5-O6 -78°; C4-C5-O6-H21 176°; C4-C5-C7-O8 -179°; C5-C7-O8-H23 -104°; hydrogen bond O6-H···O8 2.23 Å; hydrogen bond O8-H···O10 2.06 Å", "delta_e_kcal_per_mol": 2.06}

### N#C[C@@H]1C[N@]1CN

{"conformer": "1", "shape": "C4-N5-C6-N7 -153°; N5-C6-N7-H13 69°", "delta_e_kcal_per_mol": 0.00}
{"conformer": "2", "shape": "C4-N5-C6-N7 91°; N5-C6-N7-H13 54°", "delta_e_kcal_per_mol": 0.95}
{"conformer": "3", "shape": "C4-N5-C6-N7 -16°; N5-C6-N7-H13 134°", "delta_e_kcal_per_mol": 1.59}
{"conformer": "4", "shape": "C4-N5-C6-N7 84°; N5-C6-N7-H13 -174°", "delta_e_kcal_per_mol": 2.06}
{"conformer": "5", "shape": "C4-N5-C6-N7 -153°; N5-C6-N7-H13 164°", "delta_e_kcal_per_mol": 2.20}

14
N#C[C@@H]1C[N@]1CN conformer 1, 0.00 kcal/mol
N 1.40 2.27 -0.60
C 0.53 1.52 -0.81
C -0.51 0.56 -1.07
C -1.63 0.44 -0.09
N -0.64 -0.62 -0.20
C 0.31 -0.71 0.92
N 1.58 -1.27 0.56
H -0.70 0.38 -2.11
H -2.62 0.21 -0.45
H -1.58 1.08 0.78
H -0.17 -1.33 1.67
H 0.49 0.28 1.37
H 2.10 -0.65 -0.05
H 1.45 -2.15 0.07

14
N#C[C@@H]1C[N@]1CN conformer 2, 0.95 kcal/mol
N 3.07 0.24 0.20
C 2.01 0.47 0.60
C 0.69 0.79 1.08
C -0.26 -0.33 1.34
N -0.48 0.57 0.23
C -0.23 0.00 -1.11
N -1.40 -0.59 -1.68
H 0.64 1.68 1.69
H -0.95 -0.25 2.17
H 0.11 -1.33 1.12
H 0.56 -0.75 -1.07
H 0.11 0.82 -1.74
H -2.16 0.07 -1.69
H -1.70 -1.39 -1.15

14
N#C[C@@H]1C[N@]1CN conformer 3, 1.59 kcal/mol
N -0.36 2.50 -0.97
C -0.64 1.38 -1.01
C -0.93 -0.04 -1.12
C -1.32 -0.81 0.09
N -0.02 -1.01 -0.51
C 1.16 -0.49 0.21
N 0.88 0.47 1.26
H -1.31 -0.32 -2.09
H -1.35 -0.26 1.02
H -2.02 -1.63 -0.03
H 1.63 -1.37 0.64
H 1.83 -0.10 -0.56
H 1.40 0.26 2.10
H 1.05 1.42 0.98

14
N#C[C@@H]1C[N@]1CN conformer 4, 2.06 kcal/mol
N 0.81 -2.10 2.08
C 0.10 -1.25 1.74
C -0.78 -0.17 1.33
C -1.45 -0.27 0.00
N -0.39 0.69 0.21
C 0.87 0.37 -0.46
N 0.77 0.85 -1.82
H -1.27 0.34 2.15
H -2.45 0.13 -0.10
H -1.22 -1.14 -0.60
H 1.05 -0.71 -0.49
H 1.66 0.83 0.14
H 1.58 0.57 -2.35
H 0.73 1.86 -1.83

### O=P(O)(O)OCc1ccc(F)cc1

{"conformer": "1", "shape": "O1-P2-O3-H14 38°; O1-P2-O4-H15 28°; O1-P2-O5-C6 44°; P2-O5-C6-C7 -108°; O5-C6-C7-C8 77°", "delta_e_kcal_per_mol": 0.00}
{"conformer": "2", "shape": "O1-P2-O3-H14 48°; O1-P2-O4-H15 173°; O1-P2-O5-C6 -34°; P2-O5-C6-C7 -67°; O5-C6-C7-C8 98°", "delta_e_kcal_per_mol": 0.57}
{"conformer": "3", "shape": "O1-P2-O3-H14 -30°; O1-P2-O4-H15 -28°; O1-P2-O5-C6 -49°; P2-O5-C6-C7 175°; O5-C6-C7-C8 57°", "delta_e_kcal_per_mol": 0.74}
{"conformer": "4", "shape": "O1-P2-O3-H14 178°; O1-P2-O4-H15 52°; O1-P2-O5-C6 33°; P2-O5-C6-C7 -103°; O5-C6-C7-C8 81°", "delta_e_kcal_per_mol": 1.21}
{"conformer": "5", "shape": "O1-P2-O3-H14 20°; O1-P2-O4-H15 174°; O1-P2-O5-C6 52°; P2-O5-C6-C7 -167°; O5-C6-C7-C8 84°", "delta_e_kcal_per_mol": 1.39}